Computed positions (Å), relaxed molecules. Atoms in the order of the SMILES, hydrogens last

# COC/C=C/OCCC(C)=O

Positions:
C1 0.24 -0.48 4.09
O2 1.20 -1.38 3.58
C3 0.78 -1.96 2.35
C4 0.78 -0.99 1.21
C5 -0.35 -0.66 0.59
O6 -0.52 0.19 -0.45
C7 0.66 0.80 -0.95
C8 0.24 1.65 -2.13
C9 -0.28 0.76 -3.25
C10 -1.74 0.89 -3.60
O11 0.46 -0.03 -3.79
H12 -0.72 -0.98 4.24
H13 0.09 0.37 3.42
H14 0.62 -0.13 5.05
H15 -0.21 -2.40 2.46
H16 1.49 -2.77 2.17
H17 1.74 -0.57 0.91
H18 -1.30 -1.08 0.90
H19 1.37 0.03 -1.27
H20 1.12 1.41 -0.17
H21 1.12 2.18 -2.51
H22 -0.50 2.38 -1.82
H23 -1.99 0.21 -4.41
H24 -2.33 0.66 -2.72
H25 -1.96 1.91 -3.89

C4=C5 E: C3 and O6 on opposite sides

# COP(OC)OCCN

Positions:
C1 1.89 -1.74 -0.69
O2 1.68 -0.50 -1.39
P3 0.80 0.68 -0.75
O4 1.47 0.89 0.73
C5 2.58 1.78 0.80
O6 -0.46 -0.21 -0.24
C7 -1.50 0.48 0.45
C8 -2.73 -0.41 0.44
N9 -3.25 -0.73 -0.88
H10 1.00 -2.35 -0.74
H11 2.15 -1.54 0.35
H12 2.72 -2.23 -1.19
H13 2.47 2.61 0.10
H14 2.61 2.18 1.81
H15 3.51 1.26 0.59
H16 -1.18 0.68 1.47
H17 -1.72 1.43 -0.05
H18 -2.48 -1.35 0.94
H19 -3.51 0.07 1.03
H20 -2.51 -1.11 -1.45
H21 -3.56 0.11 -1.34